Enthalpies of isomers of C6H10F3NO, calculated (isolated molecules, 298.15 K, ±0.5 kcal/mol)

isomer: ΔH relative to the lowest isomer listed (kcal/mol)
NC[C@@H](CC(F)(F)F)[C@@H]1CO1: 21.6
C=C[C@@H](CN)COC(F)(F)F: 12.7
NCC[C@@H](CC=O)C(F)(F)F: 0.0